# Geometry (computed, isolated molecules, Å, at the energy minimum)

28
C12H10F3NO2
O 1.31 -0.33 3.00
H -1.10 0.94 -3.02
C 1.20 -1.86 1.21
C 0.19 0.95 0.12
F -3.35 1.97 -3.19
C -1.06 1.03 -1.94
C 1.48 0.73 0.88
H -0.94 1.36 1.91
N 3.01 -1.21 -1.72
H -3.07 1.70 0.71
C 2.81 -1.73 -0.72
H 0.41 -1.83 0.44
H 3.34 -2.22 1.25
C 2.50 -2.36 0.57
C 1.35 -0.45 1.80
H 2.38 -3.43 0.41
H 1.72 1.60 1.50
C -0.97 1.26 0.83
C -2.17 1.45 0.16
H 0.89 -2.25 3.05
H 2.29 0.57 0.17
O 0.84 -2.75 2.22
C -3.52 1.49 -1.95
C -2.21 1.33 -1.23
F -4.35 2.32 -1.31
H 1.03 0.58 -1.82
F -4.16 0.32 -2.07
C 0.14 0.83 -1.26
SMILES: N#CC[C@@H](O)C(=O)Cc1ccc(C(F)(F)F)cc1